Proton affinities (calculated, isolated molecules, 298.15 K, ±2 kJ/mol)

CN(C)c1cccc(CCC(C)(C)C)c1:

| ion formed | atom | proton affinity (kJ/mol) |
| --- | --- | --- |
| C[NH+](C)c1cccc(CCC(C)(C)C)c1 | N | 954 |

CN(C)c1cccc(CCC2CC2)c1:

| ion formed | atom | proton affinity (kJ/mol) |
| --- | --- | --- |
| C[NH+](C)c1cccc(CCC2CC2)c1 | N | 955 |

CN(C)c1cccc(CCC=O)c1:

| ion formed | atom | proton affinity (kJ/mol) |
| --- | --- | --- |
| C[NH+](C)c1cccc(CCC=O)c1 | N | 962 |
| CN(C)c1cccc(CCC=[OH+])c1 | O | 859 |